Computed positions (Å), relaxed molecules. Atoms in the order of the SMILES, hydrogens last

C1: at (3.273, 1.649, 1.010)
C2: at (2.610, 0.365, 0.564)
O3: at (3.076, -0.289, -0.358)
N4: at (1.496, -0.034, 1.240)
C5: at (0.773, 0.791, 2.183)
C6: at (0.801, -1.235, 0.792)
C7: at (-0.373, -0.927, -0.101)
C8: at (-1.680, -1.169, 0.304)
C9: at (-2.759, -0.869, -0.521)
C10: at (-2.547, -0.310, -1.779)
N11: at (-3.625, 0.053, -2.592)
C12: at (-1.235, -0.060, -2.190)
C13: at (-0.165, -0.367, -1.364)
H14: at (4.170, 1.772, 0.412)
H15: at (2.619, 2.507, 0.854)
H16: at (3.543, 1.617, 2.064)
H17: at (-0.127, 1.212, 1.728)
H18: at (1.394, 1.601, 2.545)
H19: at (0.470, 0.185, 3.037)
H20: at (1.533, -1.846, 0.271)
H21: at (0.458, -1.773, 1.678)
H22: at (-1.865, -1.604, 1.279)
H23: at (-3.770, -1.064, -0.184)
H24: at (-4.461, -0.485, -2.431)
H25: at (-3.402, 0.086, -3.573)
H26: at (-1.056, 0.374, -3.166)
H27: at (0.848, -0.180, -1.698)

Bonds of each atom but hydrogen, with their lengths:
C1: C2 1.512, H14 1.085, H15 1.090, H16 1.089
C2: C1 1.512, O3 1.223, N4 1.363
O3: C2 1.223
N4: C2 1.363, C5 1.447, C6 1.458
C5: N4 1.447, H17 1.093, H18 1.083, H19 1.090
C6: N4 1.458, C7 1.507, H20 1.087, H21 1.092
C7: C6 1.507, C8 1.390, C13 1.397
C8: C7 1.390, C9 1.391, H22 1.084
C9: C8 1.391, C10 1.393, H23 1.083
C10: C9 1.393, N11 1.398, C12 1.397
N11: C10 1.398, H24 1.007, H25 1.007
C12: C10 1.397, C13 1.386, H26 1.083
C13: C7 1.397, C12 1.386, H27 1.083

Double bond: C2=O3
Aromatic bonds: C7:C8, C7:C13, C8:C9, C9:C10, C10:C12, C12:C13

SMILES: CC(=O)N(C)Cc1ccc(N)cc1


C1: at (2.353, 0.095, 2.322)
C2: at (1.232, 0.501, 1.732)
C3: at (0.497, -0.324, 0.722)
S4: at (-0.144, 0.786, -0.558)
C5: at (-0.460, -0.326, -1.879)
C6: at (-0.319, 0.021, -3.160)
C7: at (0.220, 1.329, -3.619)
F8: at (0.950, 1.143, -4.751)
F9: at (-0.794, 2.182, -3.943)
S10: at (-0.794, -1.334, 1.499)
C11: at (-1.844, -0.168, 2.303)
O12: at (-0.146, -2.136, 2.492)
O13: at (-1.542, -1.968, 0.450)
H14: at (2.849, 0.714, 3.055)
H15: at (2.790, -0.867, 2.095)
H16: at (0.798, 1.464, 1.976)
H17: at (1.149, -1.079, 0.281)
H18: at (-0.862, -1.287, -1.591)
H19: at (-0.614, -0.670, -3.939)
H20: at (0.848, 1.823, -2.881)
H21: at (-2.250, 0.517, 1.564)
H22: at (-2.637, -0.763, 2.751)
H23: at (-1.279, 0.349, 3.073)

Bonds of each atom but hydrogen, with their lengths:
C1: C2 1.330, H14 1.080, H15 1.081
C2: C1 1.330, C3 1.497, H16 1.084
C3: C2 1.497, S4 1.811, S10 1.814, H17 1.091
S4: C3 1.811, C5 1.755
C5: S4 1.755, C6 1.335, H18 1.081
C6: C5 1.335, C7 1.487, H19 1.082
C7: C6 1.487, F8 1.360, F9 1.364, H20 1.088
F8: C7 1.360
F9: C7 1.364
S10: C3 1.814, C11 1.763, O12 1.431, O13 1.436
C11: S10 1.763, H21 1.086, H22 1.088, H23 1.086
O12: S10 1.431
O13: S10 1.436

Double bonds: C1=C2, C5=C6, S10=O12, S10=O13

SMILES: C=C[C@H](S/C=C\C(F)F)S(C)(=O)=O